Enthalpies of isomers of C18H21N3O2S (calculated, gas phase, 298.15 K, machine-learned potential, ±0.3 kcal/mol):

isomer,ΔH relative to the lowest isomer listed (kcal/mol)
c1cc2c(S[C@@H]3CCO[C@H]4CCOC[C@H]4N3)c3c(cc2nn1)CC3,0.0
c1cc2c(S[C@@H]3CCO[C@@H]4CCOC[C@H]4N3)c3c(cc2nn1)CC3,0.1
c1cc2c(S[C@@H]3CCO[C@H]4CCOC[C@@H]4N3)c3c(cc2nn1)CC3,1.6
c1cc2c(S[C@@H]3CCO[C@@H]4CCOC[C@@H]4N3)c3c(cc2nn1)CC3,1.6